Computed conformers (isolated molecules, atoms numbered as in the SMILES, hydrogens last, from a machine-learned potential, ±0.004 eV):

C=C(C)C(=C=O)CC(C)=O

conformer: shape, relative energy (eV)
- 1: C1-C2-C4-C5 180°; C2-C4-C7-C8 65°; C4-C7-C8-C9 43°, 0.000
- 2: C1-C2-C4-C5 -179°; C2-C4-C7-C8 -73°; C4-C7-C8-C9 159°, 0.063
- 3: C1-C2-C4-C5 -180°; C2-C4-C7-C8 95°; C4-C7-C8-C9 -70°, 0.086
- 4: C1-C2-C4-C5 176°; C2-C4-C7-C8 -169°; C4-C7-C8-C9 78°, 0.120
- 5: C1-C2-C4-C5 35°; C2-C4-C7-C8 60°; C4-C7-C8-C9 50°, 0.125

C=C(C)C(=C=O)CC(F)(F)F

- 1: C1-C2-C4-C5 178°; C2-C4-C7-C8 90°; C4-C7-C8-F9 62°, 0.000
- 2: C1-C2-C4-C5 -180°; C2-C4-C7-C8 177°; C4-C7-C8-F9 179°, 0.030
- 3: C1-C2-C4-C5 33°; C2-C4-C7-C8 76°; C4-C7-C8-F9 62°, 0.081

C=C(C)C(=C=O)CC(N)=O

- 1: C1-C2-C4-C5 179°; C2-C4-C7-C8 -68°; C4-C7-C8-N9 -32°; C7-C8-N9-H18 18°, 0.000
- 2: C1-C2-C4-C5 177°; C2-C4-C7-C8 72°; C4-C7-C8-N9 -144°; C7-C8-N9-H18 -173°, 0.094

C=C(C)C(=C=O)CCC(C)=O

- 1: C1-C2-C4-C5 179°; C2-C4-C7-C8 78°; C4-C7-C8-C9 72°; C7-C8-C9-C10 -169°, 0.000
- 2: C1-C2-C4-C5 -177°; C2-C4-C7-C8 75°; C4-C7-C8-C9 -174°; C7-C8-C9-C10 -173°, 0.046
- 3: C1-C2-C4-C5 179°; C2-C4-C7-C8 -177°; C4-C7-C8-C9 178°; C7-C8-C9-C10 -179°, 0.049
- 4: C1-C2-C4-C5 -178°; C2-C4-C7-C8 90°; C4-C7-C8-C9 -69°; C7-C8-C9-C10 105°, 0.103